## Electron affinities of radicals (calculated, gas phase, 298.15 K, from a machine-learned potential, ±0.02 eV)

| radical | anion | electron affinity (eV) |
| --- | --- | --- |
| [CH2]S(=O)C=CCOC(C=C)C(=C)C | C=CC(OCC=CS([CH2-])=O)C(=C)C | 1.981 |
| C[Si](C)(C)C(C[NH])C[N+](=O)[O-] | C[Si](C)(C)C(C[NH-])C[N+](=O)[O-] | 1.493 |